**Computed reaction thermochemistry (gas phase, 298.15 K, from a machine-learned potential, ±0.6 kcal/mol)**

reaction,type,reaction enthalpy (kcal/mol),Gibbs energy of reaction (kcal/mol),log10 K
CC(C)CC(C)(C)F + ClCl -> CC(C)(F)CC(C)(C)Cl + Cl,chlorination of a saturated carbon,-31.8,-30.5,22.3
CC(C)CC(C)(C)F + ClCl -> CC(C)CC(C)(F)CCl + Cl,chlorination of a saturated carbon,-27.1,-26.6,19.5
CC(C)CC(C)(C)F + C -> CC(C)(C)F + CC(C)C,exchange of groups with methane,0.6,-0.5,0.4
CC(C)CC(C)(C)F + C -> CCC + CCC(C)(C)F,exchange of groups with methane,3.2,1.0,-0.7
CC(C)CC(C)(C)N + C -> CC + CC(C)CC(C)N,exchange of groups with methane,3.8,2.3,-1.7
CC(C)CC(C)(C)N + ClCl -> CC(C)C(Cl)C(C)(C)N + Cl,chlorination of a saturated carbon,-31.4,-30.4,22.3
CC(C)CC(C)(C)N + ClCl -> CC(CCl)CC(C)(C)N + Cl,chlorination of a saturated carbon,-29.7,-29.1,21.3
CC(C)CC(C)(C)O + ClCl -> CC(C)CC(C)(O)CCl + Cl,chlorination of a saturated carbon,-29.6,-28.9,21.1
CC(C)CC(C)(C)O + C -> CC + CCCC(C)(C)O,exchange of groups with methane,2.9,1.6,-1.2
CC(C)CC(C)(C)O -> CC(C)=CC(C)C + O,loss of water,10.3,-2.0,1.5
CC(C)CC(C)(C)O + ClCl -> CC(C)(O)CC(C)(C)Cl + Cl,chlorination of a saturated carbon,-32.2,-30.6,22.5
CC(C)CC(C)(C)S + ClCl -> CC(C)(S)CC(C)(C)Cl + Cl,chlorination of a saturated carbon,-31.0,-29.6,21.7
CC(C)CC(C)(C)S + ClCl -> CC(CCl)CC(C)(C)S + Cl,chlorination of a saturated carbon,-29.0,-28.3,20.8
CC(C)CC(C)(C)S + C -> CC(C)S + CCC(C)C,exchange of groups with methane,3.3,0.4,-0.3
CC(C)CC(C)(C)S + C -> CC + CC(C)CC(C)S,exchange of groups with methane,3.0,1.5,-1.1
CCC(C)(C)CC(C)C + C -> CC(C)CC(C)C + CCC,exchange of groups with methane,1.6,-0.4,0.3
CCC(C)(C)CC(C)C + ClCl -> CCC(C)(C)CC(C)(C)Cl + Cl,chlorination of a saturated carbon,-31.1,-29.6,21.7
CCC(C)(C)CC(C)C + C -> CC + CCCC(C)(C)CC,exchange of groups with methane,1.9,0.4,-0.3
CCC(C)(C)CC(C)C + ClCl -> CC(C)CC(C)(C)C(C)Cl + Cl,chlorination of a saturated carbon,-31.2,-30.2,22.2
CCC(C)(C)CC(N)=O + C -> CC + CCC(C)CC(N)=O,exchange of groups with methane,4.0,1.9,-1.4
CCC(C)(C)CC(N)=O + ClCl -> CC(Cl)C(C)(C)CC(N)=O + Cl,chlorination of a saturated carbon,-32.6,-31.3,23.0
CCC(C)(C)CC(N)=O + O -> CCC(C)(C)CC(=O)O + N,hydrolysis of the C(=O)-N bond,0.7,0.9,-0.7
CCC(C)(C)CC(N)=O + ClCl -> CCC(C)(C)C(Cl)C(N)=O + Cl,chlorination of a saturated carbon,-29.2,-28.0,20.5